**Reaction energies (calculated, gas phase, 298.15 K, from a machine-learned potential, ±0.6 kcal/mol)**

| reaction | heat of reaction (kcal/mol) | ΔG (kcal/mol) |
| --- | --- | --- |
| OCN1CCN(O)C(Cl)C1 + Cl -> OCN1CCN(O)CC1 + ClCl | 32.9 | 32.0 |
| OCN1CCN(O)CC1Cl + Cl -> OCN1CCN(O)CC1 + ClCl | 35.1 | 34.3 |
| CC(Br)(CBr)C1CC1 -> C=C(C)C1CC1 + BrBr | 29.3 | 17.3 |
| CC(C)(Br)C1CC1 -> C=C(C)C1CC1 + Br | 18.9 | 7.5 |
| O=Cc1cc([N+](=O)[O-])c(S)[nH]1 + O -> O=Cc1ccc(S)[nH]1 + O[N+](=O)[O-] | 29.6 | 27.7 |
| N#CC(O)c1ccc(S)[nH]1 -> O=Cc1ccc(S)[nH]1 + C#N | 5.7 | -5.1 |
| O=C(NCF)NCCl + Br -> O=C(NCF)NCBr + Cl | -1.7 | -1.4 |
| O=C(NCBr)NC(F)Cl + Cl -> O=C(NCF)NCBr + ClCl | 29.1 | 28.5 |